Calculated electron affinities of radicals (gas phase, 298.15 K, ±0.4 kcal/mol):

| radical | anion | electron affinity (kcal/mol) |
| --- | --- | --- |
| CC([NH])(O)CCO | CC([NH-])(O)CCO | 45.8 |
| CC(N)([O])CCO | CC(N)([O-])CCO | 63.0 |
| CC(N)(O)CC[O] | CC(N)(O)CC[O-] | 63.0 |